# Electron affinities of radicals (computed, isolated molecules, 298.15 K, machine-learned potential, ±0.02 eV)

radical: anion; electron affinity (eV)
O=C[CH]OC[SiH3]: O=C[CH-]OC[SiH3]; 1.680
CC(C)(C)CCCC[NH]: CC(C)(C)CCCC[NH-]; 0.803
[NH]C1(C(F)(F)F)CCC1: [NH-]C1(C(F)(F)F)CCC1; 1.511
[C]#Cc1cc(O)[nH]n1: [C-]#Cc1cc(O)[nH]n1; 3.060
C#Cc1cc([O])[nH]n1: C#Cc1cc([O-])[nH]n1; 2.491
C#CC1=N[N]C(O)=C1: C#Cc1cc(O)[n-]n1; 2.896